# Computed geometry and vibrations (gas phase, Å, at the energy minimum)

## N[C@@H](CO)C(=O)NCCCO, C6H14N2O3

25
C6H14N2O3
H 0.576 -2.492 1.994
O -2.279 0.267 0.166
N -0.056 0.247 -0.294
H -2.504 0.151 2.393
H -1.100 1.609 -1.408
H 0.205 2.318 -0.470
H 0.823 -0.194 -0.072
O -2.182 -0.581 2.931
O 2.649 0.312 -1.120
H 0.641 2.207 -2.955
H -3.060 -1.809 1.509
C 0.860 1.371 -2.288
H 0.662 0.450 -2.839
C -1.167 -0.246 0.272
H 2.531 2.367 -1.385
H -1.020 -2.359 0.342
C -0.072 1.457 -1.088
N 0.358 -1.558 1.672
H 0.344 -0.962 2.493
C -2.121 -1.689 2.051
C -0.969 -1.540 1.066
C 2.328 1.440 -1.931
H 3.571 0.365 -0.867
H 2.934 1.438 -2.840
H -1.954 -2.571 2.668

Harmonic vibrations (cm^-1): 23, 53, 62, 84, 129, 146, 185, 226, 275, 282, 313, 338, 352, 391, 474, 494, 539, 583, 616, 724, 811, 838, 853, 887, 916, 932, 964, 1004, 1010, 1102, 1115, 1122, 1139, 1156, 1190, 1210, 1241, 1251, 1263, 1307, 1319, 1337, 1384, 1398, 1404, 1416, 1434, 1459, 1474, 1498, 1516, 1531, 1571, 1664, 1714, 3008, 3012, 3039, 3043, 3054, 3058, 3098, 3104, 3116, 3488, 3580, 3590, 3782, 3859
Zero-point energy: 5.923 eV
Entropy at 298.15 K (vibrations below 60 cm^-1 counted as 60): 467.9 J/(mol K)
Rotational constants (GHz): 2.160, 0.539, 0.463

## CSc1c(SCNN)c([C@@H](C)/C=N/O)c2ncncc2c1P(C)C, C15H22N5OPS2

46
C15H22N5OPS2
N -0.086 -3.036 -0.418
H -2.336 4.000 0.738
S -0.539 2.614 1.349
C -0.327 0.907 0.894
C 1.670 -1.798 -2.581
H 1.923 2.515 0.162
H -2.878 2.312 0.865
N -0.435 -3.827 1.804
C 2.027 2.433 -0.917
H 2.661 0.923 -3.107
O -2.521 -2.057 -4.344
H 4.259 1.188 -2.810
H 2.495 -1.241 -2.134
C 0.072 -0.705 -0.930
H 2.214 3.412 -1.351
C -0.497 -2.586 2.232
C -0.490 -0.095 1.840
H -1.969 2.864 -0.577
C -2.422 1.070 3.680
H -2.726 1.157 4.724
C -2.091 2.967 0.498
P -0.870 0.093 3.651
S 0.377 1.946 -1.592
H -0.204 -5.003 0.118
N -1.512 -1.209 -3.861
C -0.138 -1.747 0.022
N 3.112 1.563 -1.241
C 0.369 1.300 4.260
N 3.326 1.538 -2.648
H 0.287 2.287 3.813
H -2.974 -1.497 -4.978
C -0.368 -1.452 1.383
H 0.396 -0.112 -2.925
H 2.930 0.635 -0.869
H -2.318 2.062 3.248
H -0.994 -2.840 -2.715
H -0.656 -2.442 3.291
C -0.239 -3.981 0.474
C 0.345 -1.052 -2.383
H 1.368 0.899 4.087
C -0.798 -1.811 -2.996
H 1.872 -1.906 -3.646
H 0.227 1.378 5.338
H -3.199 0.516 3.154
H 1.638 -2.785 -2.127
C 0.018 0.605 -0.476

Harmonic vibrations (cm^-1): 21, 26, 38, 44, 54, 67, 75, 94, 96, 129, 135, 147, 149, 158, 168, 173, 184, 190, 194, 200, 211, 227, 240, 250, 261, 270, 285, 291, 315, 335, 347, 372, 381, 399, 406, 419, 462, 482, 504, 537, 579, 589, 635, 645, 668, 673, 684, 723, 728, 730, 733, 778, 815, 822, 838, 882, 883, 910, 922, 928, 955, 957, 963, 967, 968, 975, 976, 995, 1022, 1030, 1078, 1100, 1104, 1124, 1173, 1194, 1204, 1246, 1265, 1268, 1272, 1291, 1308, 1323, 1325, 1327, 1344, 1347, 1354, 1376, 1399, 1408, 1432, 1435, 1447, 1458, 1468, 1470, 1471, 1477, 1484, 1493, 1494, 1505, 1517, 1554, 1580, 1620, 1661, 1692, 3037, 3037, 3038, 3044, 3084, 3105, 3107, 3118, 3119, 3140, 3147, 3149, 3150, 3150, 3156, 3161, 3186, 3201, 3439, 3450, 3588, 3844
Zero-point energy: 9.909 eV
Entropy at 298.15 K (vibrations below 60 cm^-1 counted as 60): 739.3 J/(mol K)
Rotational constants (GHz): 0.223, 0.168, 0.127

## CCOc1nc2c([nH]1)C[C@@H]2SCc1nsc(OCC(=O)O)n1, C12H14N4O4S2

36
C12H14N4O4S2
H -1.540 0.309 1.575
H 3.512 1.180 -1.455
O -1.367 2.994 -1.857
N 0.570 1.802 -1.312
O -1.329 -2.051 0.543
N 1.965 3.305 -0.230
O -2.121 -0.451 -1.608
C -2.174 0.815 -1.211
C 2.813 1.024 -0.632
N 0.962 -1.596 0.966
H -2.823 -4.201 0.299
H -2.168 -1.022 -0.817
H -2.816 2.022 -2.858
C 1.562 1.387 2.592
H -1.872 -4.952 -0.987
H -2.676 -3.412 -1.279
S 0.617 4.214 -0.556
C -0.906 -3.295 -0.056
H -1.193 1.304 -3.051
H -0.365 -3.867 0.696
H 3.278 -0.062 2.867
C 1.506 -0.472 1.575
S 3.853 0.965 0.839
H 1.532 1.471 3.678
C 1.762 2.096 -0.688
N -0.648 -0.145 1.688
C -1.887 1.768 -2.355
H -0.218 -3.070 -0.869
C 2.672 0.359 2.065
H 2.331 0.060 -0.779
H 1.631 2.372 2.137
C -0.318 -1.316 1.048
C -2.148 -4.002 -0.531
C -0.153 2.883 -1.321
C 0.584 0.408 1.976
O -2.429 1.178 -0.091

Harmonic vibrations (cm^-1): 34, 43, 55, 66, 68, 79, 86, 113, 128, 138, 152, 170, 188, 214, 229, 251, 255, 291, 317, 330, 340, 362, 371, 398, 419, 510, 546, 561, 563, 575, 606, 636, 638, 666, 677, 700, 706, 717, 761, 771, 812, 817, 821, 830, 838, 893, 903, 906, 944, 998, 1008, 1019, 1058, 1077, 1079, 1093, 1102, 1142, 1160, 1190, 1200, 1219, 1226, 1233, 1254, 1264, 1284, 1297, 1305, 1357, 1364, 1374, 1393, 1426, 1450, 1456, 1459, 1462, 1470, 1493, 1500, 1507, 1513, 1529, 1557, 1573, 1666, 1812, 3050, 3058, 3063, 3071, 3080, 3095, 3114, 3119, 3130, 3132, 3142, 3159, 3547, 3604
Zero-point energy: 7.341 eV
Entropy at 298.15 K (vibrations below 60 cm^-1 counted as 60): 624.6 J/(mol K)
Rotational constants (GHz): 0.313, 0.240, 0.159